Distorted molecules: calculated positions (Å) and forces (kcal/mol/Å, ±0.2); atoms in the order of the SMILES, hydrogens last

## C[S@](=O)[C@@H]1O[C@@H]1F

Energy above the relaxed shape: 9.2 kcal/mol

Positions:
C1 0.655 1.463 0.913
S2 -0.510 0.220 1.058
O3 -0.273 -0.666 2.201
C4 0.125 -0.711 -0.363
O5 -0.068 -0.031 -1.700
C6 -0.787 -1.188 -1.384
F7 -2.114 -1.031 -1.308
H8 1.604 1.039 0.999
H9 0.585 2.023 0.018
H10 0.442 2.139 1.739
H11 1.040 -1.236 -0.128
H12 -0.698 -2.052 -2.009

Forces:
C1 4.8 30.9 30.2
S2 -56.6 -26.7 -33.4
O3 16.4 -0.5 12.7
C4 -20.7 12.5 -15.1
O5 10.2 -24.0 30.4
C6 -8.3 5.6 -16.7
F7 -15.3 14.3 16.4
H8 40.0 -10.7 7.0
H9 -9.5 5.6 -24.3
H10 6.0 1.2 2.7
H11 8.4 2.0 -6.2
H12 24.5 -10.1 -3.7

Bond to hydrogen, length, relaxed length, force on H away from its neighbour:
C1–H8 1.043 1.088 41.3
C1–H9 1.058 1.089 24.1
C1–H10 1.088 1.087 1.6
C4–H11 1.081 1.086 4.8
C6–H12 1.070 1.081 12.4

## O=[N+]([O-])c1ccc(/C=C\OCc2cccs2)cc1

Energy above the relaxed shape: 77.2 kcal/mol

Positions:
O1 -1.971 -5.005 -2.093
N2 -2.671 -4.131 -2.482
O3 -3.731 -4.144 -3.076
C4 -2.152 -2.788 -2.145
C5 -2.831 -1.676 -2.382
C6 -2.280 -0.384 -2.122
C7 -1.005 -0.474 -1.389
C8 -0.465 0.954 -1.157
C9 0.780 1.247 -0.586
O10 1.561 0.423 -0.050
C11 2.631 0.954 0.747
C12 2.120 1.532 2.101
C13 2.217 2.895 2.575
C14 1.606 3.156 3.654
C15 1.006 1.978 4.197
S16 1.113 0.665 3.194
C17 -0.277 -1.488 -1.143
C18 -0.830 -2.738 -1.514
H19 -3.678 -1.780 -2.938
H20 -2.695 0.466 -2.348
H21 -1.037 1.819 -1.511
H22 0.976 2.333 -0.332
H23 3.387 0.140 0.986
H24 3.159 1.808 0.283
H25 2.749 3.639 1.936
H26 1.547 4.010 4.245
H27 0.508 1.835 5.144
H28 0.738 -1.534 -0.637
H29 -0.411 -3.737 -1.242

Forces:
O1 7.5 -71.4 1.1
N2 -2.4 88.4 6.3
O3 -8.2 -25.4 -6.6
C4 105.4 -36.6 51.2
C5 11.3 94.2 -10.9
C6 88.4 -190.1 66.4
C7 -86.9 240.9 -59.6
C8 45.3 -22.1 18.0
C9 -125.0 102.6 -36.7
O10 90.1 -76.6 45.0
C11 11.8 8.1 51.2
C12 -3.5 22.9 -13.9
C13 95.0 -49.9 -196.4
C14 -93.9 -42.6 161.5
C15 -8.5 33.7 13.6
S16 24.0 -6.6 -21.2
C17 79.3 -178.9 31.1
C18 -42.3 -28.5 -3.9
H19 -58.5 -1.1 -27.9
H20 -50.7 100.9 -25.9
H21 5.6 -11.8 3.8
H22 -2.5 -24.7 -16.5
H23 -28.5 17.8 -17.8
H24 -7.6 -12.9 -7.3
H25 -8.9 -16.1 15.1
H26 3.6 35.2 9.8
H27 -1.6 7.9 -1.5
H28 -38.1 12.8 -18.3
H29 -0.4 30.0 -9.8

Bond to hydrogen, length, relaxed length, force on H away from its neighbour:
C5–H19 1.019 1.077 64.0
C6–H20 0.973 1.081 115.8
C8–H21 1.096 1.080 -13.5
C9–H22 1.132 1.083 -27.8
C11–H23 1.136 1.087 -35.5
C11–H24 1.106 1.093 -10.5
C13–H25 1.116 1.081 -23.6
C14–H26 1.040 1.079 34.3
C15–H27 1.079 1.077 -1.6
C17–H28 1.135 1.078 -42.7
C18–H29 1.117 1.078 -29.4

## CCCC[C@H](Cl)CCl

Energy above the relaxed shape: 8.6 kcal/mol

Positions:
C1 0.863 -2.392 -1.911
C2 1.105 -1.207 -0.981
C3 -0.151 -0.567 -0.509
C4 0.132 0.567 0.394
C5 -1.145 1.216 1.042
Cl6 -2.210 1.950 -0.239
C7 -0.799 2.364 1.970
Cl8 0.076 1.731 3.413
H9 1.742 -2.847 -2.289
H10 0.295 -3.165 -1.379
H11 0.235 -2.134 -2.814
H12 1.709 -0.499 -1.583
H13 1.761 -1.551 -0.188
H14 -0.790 -0.282 -1.339
H15 -0.689 -1.323 0.090
H16 0.831 0.293 1.240
H17 0.643 1.387 -0.142
H18 -1.701 0.493 1.515
H19 -1.697 2.834 2.277
H20 -0.180 3.089 1.530

Forces:
C1 -47.4 1.6 -9.4
C2 30.5 -7.6 -45.4
C3 -11.6 -26.3 18.0
C4 -0.8 48.2 32.3
C5 57.9 31.2 -41.4
Cl6 6.6 -6.9 6.2
C7 -3.9 -33.9 10.3
Cl8 -6.2 4.5 -3.9
H9 23.3 -6.5 -4.2
H10 2.2 0.5 -1.8
H11 14.2 0.2 22.5
H12 -5.4 1.0 10.8
H13 -3.1 3.5 9.4
H14 -1.0 1.9 -2.6
H15 -3.1 2.9 -7.6
H16 -19.5 1.3 -19.0
H17 -2.6 -6.4 1.8
H18 -33.1 -35.2 26.0
H19 -17.6 9.2 15.0
H20 20.5 17.0 -17.0

Bond to hydrogen, length, relaxed length, force on H away from its neighbour:
C1–H9 1.060 1.089 23.6
C1–H10 1.097 1.090 -2.4
C1–H11 1.130 1.090 -25.8
C2–H12 1.108 1.093 -8.2
C2–H13 1.085 1.092 3.9
C3–H14 1.086 1.092 3.1
C3–H15 1.104 1.095 -4.6
C4–H16 1.131 1.092 -26.6
C4–H17 1.105 1.092 -6.8
C5–H18 1.027 1.089 54.7
C7–H19 1.059 1.084 23.4
C7–H20 1.050 1.086 30.9